## Bond lengths and angles of N/C=C/[C@H](O)C(F)F (calculated, gas phase, atoms numbered as in the SMILES, hydrogens last)

| bond | length (Å) |
| --- | --- |
| N1-C2 | 1.389 |
| C2=C3 | 1.336 |
| C3-C4 | 1.494 |
| C4-O5 | 1.412 |
| C4-C6 | 1.516 |
| C6-F7 | 1.365 |
| C6-F8 | 1.356 |

| angle | value (degrees) |
| --- | --- |
| N1-C2-C3 | 125.4 |
| C2-C3-C4 | 122.6 |
| C3-C4-O5 | 110.0 |
| C3-C4-C6 | 110.6 |
| O5-C4-C6 | 108.5 |
| C4-C6-F7 | 109.1 |
| C4-C6-F8 | 110.2 |
| F7-C6-F8 | 106.9 |